Computed enthalpies of homolysis (gas phase, 298.15 K, some bonds left out, from a machine-learned potential, ±2 kJ/mol):

**Nc1ccc(C2CCC=C2C(F)F)cc1**

bond	radicals formed	enthalpy of homolysis (kJ/mol)
C-H	Nc1ccc([C]2CCC=C2C(F)F)cc1 + hydrogen atom ([H])	330
C-H	Nc1ccc(C2C[CH]C=C2C(F)F)cc1 + hydrogen atom ([H])	352
C-C	Nc1cc[c]cc1 + FC(F)C1=CCC[CH]1	376
N-H	[NH]c1ccc(C2CCC=C2C(F)F)cc1 + hydrogen atom ([H])	379
C-H	Nc1ccc(C2CCC=C2[C](F)F)cc1 + hydrogen atom ([H])	383
C-H	Nc1ccc(C2[CH]CC=C2C(F)F)cc1 + hydrogen atom ([H])	405
C-N	amino radical ([NH2]) + FC(F)C1=CCCC1c1cc[c]cc1	436
C-F	Nc1ccc(C2CCC=C2[CH]F)cc1 + fluorine atom ([F])	441
C-C	Nc1ccc(C2[C]=CCC2)cc1 + F[CH]F	458
C-H	Nc1c[c]c(C2CCC=C2C(F)F)cc1 + hydrogen atom ([H])	470
C-H	Nc1[c]cc(C2CCC=C2C(F)F)cc1 + hydrogen atom ([H])	472
C-H	Nc1ccc(C2CC[C]=C2C(F)F)cc1 + hydrogen atom ([H])	480

**CCN1CCC(S(C)(=O)=O)C1**

bond	radicals formed	enthalpy of homolysis (kJ/mol)
C-S	CCN1C[CH]CC1 + C[S](=O)=O	299
C-S	CCN1CCC([S](=O)=O)C1 + methyl radical ([CH3])	300
C-N	ethyl radical ([CH2]C) + CS(=O)(=O)C1CC[N]C1	334
C-C	methyl radical ([CH3]) + [CH2]N1CCC(S(C)(=O)=O)C1	348
C-H	CCN1[CH]C(S(C)(=O)=O)CC1 + hydrogen atom ([H])	377
C-H	CCN1[CH]CC(S(C)(=O)=O)C1 + hydrogen atom ([H])	383
C-H	C[CH]N1CCC(S(C)(=O)=O)C1 + hydrogen atom ([H])	389
C-H	CCN1C[CH]C(S(C)(=O)=O)C1 + hydrogen atom ([H])	405
C-H	CCN1CC[C](S(C)(=O)=O)C1 + hydrogen atom ([H])	410
C-H	[CH2]CN1CCC(S(C)(=O)=O)C1 + hydrogen atom ([H])	426
C-H	[CH2]S(=O)(=O)C1CCN(CC)C1 + hydrogen atom ([H])	434

**CS(=O)(=O)C1CC(C#N)OC1=O**

bond	radicals formed	enthalpy of homolysis (kJ/mol)
C-S	C[S](=O)=O + N#CC1C[CH]C(=O)O1	273
C-S	methyl radical ([CH3]) + N#CC1CC([S](=O)=O)C(=O)O1	317
C-H	CS(=O)(=O)C1C[C](C#N)OC1=O + hydrogen atom ([H])	378
C-H	CS(=O)(=O)[C]1CC(C#N)OC1=O + hydrogen atom ([H])	411
C-H	CS(=O)(=O)C1[CH]C(C#N)OC1=O + hydrogen atom ([H])	420
C-H	[CH2]S(=O)(=O)C1CC(C#N)OC1=O + hydrogen atom ([H])	439
C-C	CS(=O)(=O)C1C[CH]OC1=O + [C]#N	473

**C#CCCCCCC(N)=O**

bond	radicals formed	enthalpy of homolysis (kJ/mol)
C-C	C#C[CH2] + [CH2]CCCC(N)=O	330
C-C	C#CCCC[CH2] + [CH2]C(N)=O	362
C-C	C#CCCCC[CH2] + N[C]=O	367
C-H	C#C[CH]CCCCC(N)=O + hydrogen atom ([H])	372
C-C	C#CCC[CH2] + [CH2]CC(N)=O	376
C-C	C#CC[CH2] + [CH2]CCC(N)=O	379
C-H	C#CCCCC[CH]C(N)=O + hydrogen atom ([H])	391
C-N	C#CCCCCC[C]=O + amino radical ([NH2])	413
C-H	C#CCCC[CH]CC(N)=O + hydrogen atom ([H])	415
C-H	C#CCC[CH]CCC(N)=O + hydrogen atom ([H])	417
C-H	C#CC[CH]CCCC(N)=O + hydrogen atom ([H])	419
N-H	C#CCCCCCC([NH])=O + hydrogen atom ([H])	469
C-C	[C]#C + [CH2]CCCCC(N)=O	525
C-H	[C]#CCCCCCC(N)=O + hydrogen atom ([H])	557

**C#CCC#CC**

bond	radicals formed	enthalpy of homolysis (kJ/mol)
C-H	C#C[CH]C#CC + hydrogen atom ([H])	336
C-H	C#CCC#C[CH2] + hydrogen atom ([H])	382
C-C	C#C[CH2] + [C]#CC	462
C-C	[C]#C + [CH2]C#CC	463
C-C	[C]#CCC#C + methyl radical ([CH3])	527
C-H	[C]#CCC#CC + hydrogen atom ([H])	558

**C=C(C)N(C(=O)O)[N+](=O)[O-]**

bond	radicals formed	enthalpy of homolysis (kJ/mol)
N-N	C=C(C)[N]C(=O)O + O=[N+][O-]	127
C-N	C=C(C)[N][N+](=O)[O-] + O=[C]O	307
C-H	[CH2]C(=C)N(C(=O)O)[N+](=O)[O-] + hydrogen atom ([H])	378
C-N	C=[C]C + O=C(O)[N][N+](=O)[O-]	426
C-C	C=[C]N(C(=O)O)[N+](=O)[O-] + methyl radical ([CH3])	431
C-O	C=C(C)N([C]=O)[N+](=O)[O-] + hydroxyl radical ([OH])	451
O-H	C=C(C)N(C([O])=O)[N+](=O)[O-] + hydrogen atom ([H])	465
C-H	[CH]=C(C)N(C(=O)O)[N+](=O)[O-] + hydrogen atom ([H])	478

**CC(=O)c1cccnc1C(=O)N=[N+]=[N-]**

bond	radicals formed	enthalpy of homolysis (kJ/mol)
C-N	CC(=O)c1cccnc1[C]=O + [N]=[N+]=[N-]	324
C-C	CC(=O)c1[c]nccc1 + [N-]=[N+]=N[C]=O	379
C-C	acetyl radical (C[C]=O) + [N-]=[N+]=NC(=O)c1[c]cccn1	395
C-H	[CH2]C(=O)c1cccnc1C(=O)N=[N+]=[N-] + hydrogen atom ([H])	405
C-H	CC(=O)c1cc[c]nc1C(=O)N=[N+]=[N-] + hydrogen atom ([H])	452
C-H	CC(=O)c1[c]ccnc1C(=O)N=[N+]=[N-] + hydrogen atom ([H])	470
C-H	CC(=O)c1c[c]cnc1C(=O)N=[N+]=[N-] + hydrogen atom ([H])	476

**CSCSc1cn(C=O)c(F)c1S(C)(=O)=O**

bond	radicals formed	enthalpy of homolysis (kJ/mol)
C-S	[CH2]SC + CS(=O)(=O)c1c([S])cn(C=O)c1F	255
C-S	C[S] + [CH2]Sc1cn(C=O)c(F)c1S(C)(=O)=O	291
C-N	CSCSC1=C[N]C(F)=C1S(C)(=O)=O + formyl radical ([CH]=O)	300
C-S	CSCSc1cn(C=O)c(F)c1[S](=O)=O + methyl radical ([CH3])	312
C-S	methyl radical ([CH3]) + CS(=O)(=O)c1c(SC[S])cn(C=O)c1F	314
C-S	CSCSc1[c]c(F)n(C=O)c1 + C[S](=O)=O	383
C-H	CS[CH]Sc1cn(C=O)c(F)c1S(C)(=O)=O + hydrogen atom ([H])	385
C-H	[CH2]SCSc1cn(C=O)c(F)c1S(C)(=O)=O + hydrogen atom ([H])	396
C-S	CSC[S] + CS(=O)(=O)c1[c]cn(C=O)c1F	404
C-H	CSCSc1cn([C]=O)c(F)c1S(C)(=O)=O + hydrogen atom ([H])	407
C-H	[CH2]S(=O)(=O)c1c(SCSC)cn(C=O)c1F + hydrogen atom ([H])	437
C-H	CSCSc1[c]n(C=O)c(F)c1S(C)(=O)=O + hydrogen atom ([H])	516
C-F	CSCSc1cn(C=O)[c]c1S(C)(=O)=O + fluorine atom ([F])	530